# Conformers, calculated (gas phase, atoms numbered as in the SMILES, hydrogens last, machine-learned potential, ±0.1 kcal/mol)

## CSCC(=O)N(C#C[C@H](OCc1nnco1)B(O)O)c1nnno1

conformer: shape | ΔE (kcal/mol)
- 1: C1-S2-C3-C4 -68°; S2-C3-C4-O5 101°; C3-C4-N6-C7 171°; C8-C9-O10-C11 97°; C9-O10-C11-C12 77°; hydrogen bond O18-H···N13 2.00 Å; hydrogen bond O19-H···O5 2.11 Å | 0.00
- 2: C1-S2-C3-C4 67°; S2-C3-C4-O5 -105°; C3-C4-N6-C7 -169°; C8-C9-O10-C11 64°; C9-O10-C11-C12 -177°; hydrogen bond O19-H···O10 2.14 Å | 1.87
- 3: C1-S2-C3-C4 62°; S2-C3-C4-O5 -111°; C3-C4-N6-C7 -170°; C8-C9-O10-C11 78°; C9-O10-C11-C12 -64° | 9.47
- 4: C1-S2-C3-C4 58°; S2-C3-C4-O5 -115°; C3-C4-N6-C7 -162°; C8-C9-O10-C11 149°; C9-O10-C11-C12 177°; hydrogen bond O19-H···O10 2.24 Å | 9.79
- 5: C1-S2-C3-C4 70°; S2-C3-C4-O5 -98°; C3-C4-N6-C7 7°; C8-C9-O10-C11 148°; C9-O10-C11-C12 -178° | 12.72

## CSCC(=O)N(c1nsc(Cl)n1)[Si](C)(C)C

- 1: C1-S2-C3-C4 52°; S2-C3-C4-O5 -117°; C3-C4-N6-C7 1°; C4-N6-C7-N8 59°; C4-N6-Si13-C14 -173° | 0.00
- 2: C1-S2-C3-C4 50°; S2-C3-C4-O5 -119°; C3-C4-N6-C7 -1°; C4-N6-C7-N8 -125°; C4-N6-Si13-C14 -57° | 0.47
- 3: C1-S2-C3-C4 76°; S2-C3-C4-O5 -84°; C3-C4-N6-C7 5°; C4-N6-C7-N8 -58°; C4-N6-Si13-C14 -69° | 2.71

## CSCC(=O)N[C@]1(C(C)C)CCN[C@@](C(=O)O)([Si](C)(C)C)S1

- 1: C1-S2-C3-C4 -68°; S2-C3-C4-O5 157°; C3-C4-N6-C7 -164°; C4-N6-C7-C8 -57°; N6-C7-C8-C9 -169°; N6 on C7 axial; C8 on C7 equatorial; C15 on C14 axial; Si18 on C14 equatorial; hydrogen bond O17-H···N13 1.94 Å | 0.00
- 2: C1-S2-C3-C4 167°; S2-C3-C4-O5 65°; C3-C4-N6-C7 176°; C4-N6-C7-C8 96°; N6-C7-C8-C9 -69°; N6 on C7 axial; C8 on C7 equatorial; C15 on C14 axial; Si18 on C14 equatorial; hydrogen bond N6-H···O16 2.26 Å | 1.83
- 3: C1-S2-C3-C4 -163°; S2-C3-C4-O5 -134°; C3-C4-N6-C7 174°; C4-N6-C7-C8 73°; N6-C7-C8-C9 59°; hydrogen bond O17-H···N13 1.84 Å | 2.32
- 4: C1-S2-C3-C4 -59°; S2-C3-C4-O5 -61°; C3-C4-N6-C7 172°; C4-N6-C7-C8 72°; N6-C7-C8-C9 -173°; hydrogen bond N6-H···O16 2.21 Å; hydrogen bond O17-H···N13 1.85 Å | 2.58
- 5: C1-S2-C3-C4 135°; S2-C3-C4-O5 171°; C3-C4-N6-C7 -163°; C4-N6-C7-C8 -55°; N6-C7-C8-C9 -171°; N6 on C7 axial; C8 on C7 equatorial; C15 on C14 axial; Si18 on C14 equatorial | 4.47

## CSCC(=O)NCn1ncnn1

- 1: C1-S2-C3-C4 -67°; S2-C3-C4-O5 150°; C3-C4-N6-C7 175°; C4-N6-C7-N8 -77°; N6-C7-N8-N9 149° | 0.00
- 2: C1-S2-C3-C4 -66°; S2-C3-C4-O5 149°; C3-C4-N6-C7 175°; C4-N6-C7-N8 -79°; N6-C7-N8-N9 -48° | 0.21
- 3: C1-S2-C3-C4 -67°; S2-C3-C4-O5 149°; C3-C4-N6-C7 -175°; C4-N6-C7-N8 105°; N6-C7-N8-N9 -83° | 1.23
- 4: C1-S2-C3-C4 70°; S2-C3-C4-O5 -156°; C3-C4-N6-C7 172°; C4-N6-C7-N8 -99°; N6-C7-N8-N9 -65° | 1.24
- 5: C1-S2-C3-C4 68°; S2-C3-C4-O5 -155°; C3-C4-N6-C7 167°; C4-N6-C7-N8 -77°; N6-C7-N8-N9 148° | 1.71

## CSCC(=O)Nc1ocnc1NC(C)=O

- 1: C1-S2-C3-C4 65°; S2-C3-C4-O5 -96°; C3-C4-N6-C7 -166°; C4-N6-C7-O8 -66°; N10-C11-N12-C13 -144°; hydrogen bond N6-H···O15 1.93 Å | 0.00
- 2: C1-S2-C3-C4 -62°; S2-C3-C4-O5 110°; C3-C4-N6-C7 10°; C4-N6-C7-O8 -57°; N10-C11-N12-C13 -145°; hydrogen bond N6-H···O15 1.97 Å | 0.76
- 3: C1-S2-C3-C4 -61°; S2-C3-C4-O5 105°; C3-C4-N6-C7 9°; C4-N6-C7-O8 -61°; N10-C11-N12-C13 -144°; hydrogen bond N6-H···O15 1.99 Å | 0.77
- 4: C1-S2-C3-C4 -76°; S2-C3-C4-O5 -91°; C3-C4-N6-C7 174°; C4-N6-C7-O8 59°; N10-C11-N12-C13 146°; hydrogen bond N6-H···O15 1.92 Å | 1.98
- 5: C1-S2-C3-C4 -70°; S2-C3-C4-O5 17°; C3-C4-N6-C7 -170°; C4-N6-C7-O8 -64°; N10-C11-N12-C13 -147°; hydrogen bond N6-H···O15 1.95 Å | 2.37

## CSCC(=O)c1ccc(Cl)c(C)c1N[Si](C)(C)C

- 1: C1-S2-C3-C4 63°; S2-C3-C4-O5 -103°; C3-C4-C6-C7 11°; C11-C13-N14-Si15 -61°; C13-N14-Si15-C16 -133°; hydrogen bond N14-H···O5 1.81 Å | 0.00
- 2: C1-S2-C3-C4 -65°; S2-C3-C4-O5 95°; C3-C4-C6-C7 8°; C11-C13-N14-Si15 -58°; C13-N14-Si15-C16 -17°; hydrogen bond N14-H···O5 1.81 Å | 0.03
- 3: C1-S2-C3-C4 66°; S2-C3-C4-O5 2°; C3-C4-C6-C7 -10°; C11-C13-N14-Si15 59°; C13-N14-Si15-C16 135°; hydrogen bond N14-H···O5 1.81 Å | 1.92